Bond lengths and angles (calculated, gas phase, atoms numbered as in the SMILES, hydrogens last):

CSN1CC[C@H]([N+](=O)[O-])CC1=O

{"bond": "C1-S2", "length_angstrom": 1.799}
{"bond": "S2-N3", "length_angstrom": 1.701}
{"bond": "N3-C4", "length_angstrom": 1.465}
{"bond": "C4-C5", "length_angstrom": 1.517}
{"bond": "C5-C6", "length_angstrom": 1.519}
{"bond": "C6-N7", "length_angstrom": 1.507}
{"bond": "N7=O8", "length_angstrom": 1.222}
{"bond": "N7-O9", "length_angstrom": 1.220}
{"bond": "C6-C10", "length_angstrom": 1.510}
{"bond": "C10-C11", "length_angstrom": 1.519}
{"bond": "C11=O12", "length_angstrom": 1.211}
{"bond": "C11-N3", "length_angstrom": 1.382}
{"bond": "C1-H13", "length_angstrom": 1.089}
{"bond": "C1-H14", "length_angstrom": 1.086}
{"bond": "C1-H15", "length_angstrom": 1.087}
{"bond": "C4-H16", "length_angstrom": 1.094}
{"bond": "C4-H17", "length_angstrom": 1.087}
{"bond": "C5-H18", "length_angstrom": 1.091}
{"bond": "C5-H19", "length_angstrom": 1.089}
{"bond": "C6-H20", "length_angstrom": 1.086}
{"bond": "C10-H21", "length_angstrom": 1.092}
{"bond": "C10-H22", "length_angstrom": 1.087}

{"angle": "C1-S2-N3", "value_degrees": 100.9}
{"angle": "S2-N3-C4", "value_degrees": 116.0}
{"angle": "S2-N3-C11", "value_degrees": 117.8}
{"angle": "C4-N3-C11", "value_degrees": 123.4}
{"angle": "N3-C4-C5", "value_degrees": 112.1}
{"angle": "C4-C5-C6", "value_degrees": 110.7}
{"angle": "C5-C6-N7", "value_degrees": 107.4}
{"angle": "C5-C6-C10", "value_degrees": 110.3}
{"angle": "N7-C6-C10", "value_degrees": 110.9}
{"angle": "C6-N7-O8", "value_degrees": 117.9}
{"angle": "C6-N7-O9", "value_degrees": 116.6}
{"angle": "O8-N7-O9", "value_degrees": 125.4}
{"angle": "C6-C10-C11", "value_degrees": 116.1}
{"angle": "C10-C11-O12", "value_degrees": 119.8}

C#CCc1nccc(-c2ccc([N+](=O)[O-])cc2)n1

{"bond": "C1#C2", "length_angstrom": 1.204}
{"bond": "C2-C3", "length_angstrom": 1.462}
{"bond": "C3-C4", "length_angstrom": 1.508}
{"bond": "C4:N5", "length_angstrom": 1.334}
{"bond": "N5:C6", "length_angstrom": 1.335}
{"bond": "C6:C7", "length_angstrom": 1.384}
{"bond": "C7:C8", "length_angstrom": 1.394}
{"bond": "C8-C9", "length_angstrom": 1.480}
{"bond": "C9:C10", "length_angstrom": 1.397}
{"bond": "C10:C11", "length_angstrom": 1.386}
{"bond": "C11:C12", "length_angstrom": 1.386}
{"bond": "C12-N13", "length_angstrom": 1.469}
{"bond": "N13=O14", "length_angstrom": 1.222}
{"bond": "N13-O15", "length_angstrom": 1.222}
{"bond": "C12:C16", "length_angstrom": 1.385}
{"bond": "C16:C17", "length_angstrom": 1.387}
{"bond": "C8:N18", "length_angstrom": 1.337}
{"bond": "N18:C4", "length_angstrom": 1.333}
{"bond": "C17:C9", "length_angstrom": 1.397}
{"bond": "C1-H19", "length_angstrom": 1.061}
{"bond": "C3-H20", "length_angstrom": 1.089}
{"bond": "C3-H21", "length_angstrom": 1.088}
{"bond": "C6-H22", "length_angstrom": 1.082}
{"bond": "C7-H23", "length_angstrom": 1.079}
{"bond": "C10-H24", "length_angstrom": 1.080}
{"bond": "C11-H25", "length_angstrom": 1.078}
{"bond": "C16-H26", "length_angstrom": 1.078}
{"bond": "C17-H27", "length_angstrom": 1.080}

{"angle": "C1-C2-C3", "value_degrees": 179.0}
{"angle": "C2-C3-C4", "value_degrees": 110.9}
{"angle": "C3-C4-N5", "value_degrees": 117.1}
{"angle": "C3-C4-N18", "value_degrees": 116.4}
{"angle": "N5-C4-N18", "value_degrees": 126.5}
{"angle": "C4-N5-C6", "value_degrees": 115.7}
{"angle": "N5-C6-C7", "value_degrees": 122.7}
{"angle": "C6-C7-C8", "value_degrees": 117.0}
{"angle": "C7-C8-C9", "value_degrees": 122.5}
{"angle": "C7-C8-N18", "value_degrees": 120.8}
{"angle": "C9-C8-N18", "value_degrees": 116.7}
{"angle": "C8-C9-C10", "value_degrees": 119.4}
{"angle": "C8-C9-C17", "value_degrees": 121.2}
{"angle": "C10-C9-C17", "value_degrees": 119.5}

O=C(O)[C@H](S)Nc1ccc(F)cc1

{"bond": "O1=C2", "length_angstrom": 1.203}
{"bond": "C2-O3", "length_angstrom": 1.337}
{"bond": "C2-C4", "length_angstrom": 1.510}
{"bond": "C4-S5", "length_angstrom": 1.853}
{"bond": "C4-N6", "length_angstrom": 1.420}
{"bond": "N6-C7", "length_angstrom": 1.398}
{"bond": "C7:C8", "length_angstrom": 1.398}
{"bond": "C8:C9", "length_angstrom": 1.386}
{"bond": "C9:C10", "length_angstrom": 1.384}
{"bond": "C10-F11", "length_angstrom": 1.346}
{"bond": "C10:C12", "length_angstrom": 1.379}
{"bond": "C12:C13", "length_angstrom": 1.392}
{"bond": "C13:C7", "length_angstrom": 1.395}
{"bond": "O3-H14", "length_angstrom": 0.966}
{"bond": "C4-H15", "length_angstrom": 1.087}
{"bond": "S5-H16", "length_angstrom": 1.339}
{"bond": "N6-H17", "length_angstrom": 1.009}
{"bond": "C8-H18", "length_angstrom": 1.082}
{"bond": "C9-H19", "length_angstrom": 1.080}
{"bond": "C12-H20", "length_angstrom": 1.080}
{"bond": "C13-H21", "length_angstrom": 1.079}

{"angle": "O1-C2-O3", "value_degrees": 124.2}
{"angle": "O1-C2-C4", "value_degrees": 123.5}
{"angle": "O3-C2-C4", "value_degrees": 112.3}
{"angle": "C2-C4-S5", "value_degrees": 106.4}
{"angle": "C2-C4-N6", "value_degrees": 108.0}
{"angle": "S5-C4-N6", "value_degrees": 116.8}
{"angle": "C4-N6-C7", "value_degrees": 121.6}
{"angle": "N6-C7-C8", "value_degrees": 118.7}
{"angle": "N6-C7-C13", "value_degrees": 122.3}
{"angle": "C8-C7-C13", "value_degrees": 118.9}
{"angle": "C7-C8-C9", "value_degrees": 120.9}
{"angle": "C8-C9-C10", "value_degrees": 118.8}
{"angle": "C9-C10-F11", "value_degrees": 119.1}
{"angle": "C9-C10-C12", "value_degrees": 121.7}

CNc1ncc(SC#Cc2nc(CO)no2)c([Si](C)(C)C)c1O

{"bond": "C1-N2", "length_angstrom": 1.456}
{"bond": "N2-C3", "length_angstrom": 1.388}
{"bond": "C3:N4", "length_angstrom": 1.321}
{"bond": "N4:C5", "length_angstrom": 1.339}
{"bond": "C5:C6", "length_angstrom": 1.384}
{"bond": "C6-S7", "length_angstrom": 1.781}
{"bond": "S7-C8", "length_angstrom": 1.677}
{"bond": "C8#C9", "length_angstrom": 1.213}
{"bond": "C9-C10", "length_angstrom": 1.410}
{"bond": "C10:N11", "length_angstrom": 1.301}
{"bond": "N11:C12", "length_angstrom": 1.374}
{"bond": "C12-C13", "length_angstrom": 1.492}
{"bond": "C13-O14", "length_angstrom": 1.411}
{"bond": "C12:N15", "length_angstrom": 1.302}
{"bond": "N15:O16", "length_angstrom": 1.402}
{"bond": "C6:C17", "length_angstrom": 1.416}
{"bond": "C17-Si18", "length_angstrom": 1.913}
{"bond": "Si18-C19", "length_angstrom": 1.864}
{"bond": "Si18-C20", "length_angstrom": 1.868}
{"bond": "Si18-C21", "length_angstrom": 1.866}
{"bond": "C17:C22", "length_angstrom": 1.385}
{"bond": "C22-O23", "length_angstrom": 1.371}
{"bond": "C22:C3", "length_angstrom": 1.414}
{"bond": "O16:C10", "length_angstrom": 1.340}
{"bond": "C1-H24", "length_angstrom": 1.086}
{"bond": "C1-H25", "length_angstrom": 1.086}
{"bond": "C1-H26", "length_angstrom": 1.091}
{"bond": "N2-H27", "length_angstrom": 1.009}
{"bond": "C5-H28", "length_angstrom": 1.082}
{"bond": "C13-H29", "length_angstrom": 1.086}
{"bond": "C13-H30", "length_angstrom": 1.093}
{"bond": "O14-H31", "length_angstrom": 0.961}
{"bond": "C19-H32", "length_angstrom": 1.092}
{"bond": "C19-H33", "length_angstrom": 1.092}
{"bond": "C19-H34", "length_angstrom": 1.089}
{"bond": "C20-H35", "length_angstrom": 1.087}
{"bond": "C20-H36", "length_angstrom": 1.092}
{"bond": "C20-H37", "length_angstrom": 1.091}
{"bond": "C21-H38", "length_angstrom": 1.089}
{"bond": "C21-H39", "length_angstrom": 1.088}
{"bond": "C21-H40", "length_angstrom": 1.093}
{"bond": "O23-H41", "length_angstrom": 0.965}

{"angle": "C1-N2-C3", "value_degrees": 117.6}
{"angle": "N2-C3-N4", "value_degrees": 119.4}
{"angle": "N2-C3-C22", "value_degrees": 117.9}
{"angle": "N4-C3-C22", "value_degrees": 122.6}
{"angle": "C3-N4-C5", "value_degrees": 117.0}
{"angle": "N4-C5-C6", "value_degrees": 123.5}
{"angle": "C5-C6-S7", "value_degrees": 115.0}
{"angle": "C5-C6-C17", "value_degrees": 121.2}
{"angle": "S7-C6-C17", "value_degrees": 123.8}
{"angle": "C6-S7-C8", "value_degrees": 99.6}
{"angle": "S7-C8-C9", "value_degrees": 178.0}
{"angle": "C8-C9-C10", "value_degrees": 177.0}
{"angle": "C9-C10-N11", "value_degrees": 127.6}
{"angle": "C9-C10-O16", "value_degrees": 118.6}

CC(C)(C)/C(CCC(=O)O)=N/O

{"bond": "C1-C2", "length_angstrom": 1.533}
{"bond": "C2-C3", "length_angstrom": 1.532}
{"bond": "C2-C4", "length_angstrom": 1.525}
{"bond": "C2-C5", "length_angstrom": 1.517}
{"bond": "C5-C6", "length_angstrom": 1.504}
{"bond": "C6-C7", "length_angstrom": 1.525}
{"bond": "C7-C8", "length_angstrom": 1.502}
{"bond": "C8=O9", "length_angstrom": 1.203}
{"bond": "C8-O10", "length_angstrom": 1.350}
{"bond": "C5=N11", "length_angstrom": 1.279}
{"bond": "N11-O12", "length_angstrom": 1.412}
{"bond": "C1-H13", "length_angstrom": 1.090}
{"bond": "C1-H14", "length_angstrom": 1.090}
{"bond": "C1-H15", "length_angstrom": 1.090}
{"bond": "C3-H16", "length_angstrom": 1.090}
{"bond": "C3-H17", "length_angstrom": 1.091}
{"bond": "C3-H18", "length_angstrom": 1.090}
{"bond": "C4-H19", "length_angstrom": 1.091}
{"bond": "C4-H20", "length_angstrom": 1.089}
{"bond": "C4-H21", "length_angstrom": 1.088}
{"bond": "C6-H22", "length_angstrom": 1.087}
{"bond": "C6-H23", "length_angstrom": 1.089}
{"bond": "C7-H24", "length_angstrom": 1.089}
{"bond": "C7-H25", "length_angstrom": 1.091}
{"bond": "O10-H26", "length_angstrom": 0.965}
{"bond": "O12-H27", "length_angstrom": 0.959}

{"angle": "C1-C2-C3", "value_degrees": 109.4}
{"angle": "C1-C2-C4", "value_degrees": 108.9}
{"angle": "C1-C2-C5", "value_degrees": 108.6}
{"angle": "C3-C2-C4", "value_degrees": 109.0}
{"angle": "C3-C2-C5", "value_degrees": 109.3}
{"angle": "C4-C2-C5", "value_degrees": 111.6}
{"angle": "C2-C5-C6", "value_degrees": 120.2}
{"angle": "C2-C5-N11", "value_degrees": 117.0}
{"angle": "C6-C5-N11", "value_degrees": 122.8}
{"angle": "C5-C6-C7", "value_degrees": 111.4}
{"angle": "C6-C7-C8", "value_degrees": 111.9}
{"angle": "C7-C8-O9", "value_degrees": 126.0}
{"angle": "C7-C8-O10", "value_degrees": 111.5}
{"angle": "O9-C8-O10", "value_degrees": 122.5}

CC(C)(C)/C(CCC(=O)O)=N\O

{"bond": "C1-C2", "length_angstrom": 1.531}
{"bond": "C2-C3", "length_angstrom": 1.534}
{"bond": "C2-C4", "length_angstrom": 1.534}
{"bond": "C2-C5", "length_angstrom": 1.527}
{"bond": "C5-C6", "length_angstrom": 1.510}
{"bond": "C6-C7", "length_angstrom": 1.518}
{"bond": "C7-C8", "length_angstrom": 1.503}
{"bond": "C8=O9", "length_angstrom": 1.204}
{"bond": "C8-O10", "length_angstrom": 1.348}
{"bond": "C5=N11", "length_angstrom": 1.279}
{"bond": "N11-O12", "length_angstrom": 1.405}
{"bond": "C1-H13", "length_angstrom": 1.090}
{"bond": "C1-H14", "length_angstrom": 1.089}
{"bond": "C1-H15", "length_angstrom": 1.090}
{"bond": "C3-H16", "length_angstrom": 1.085}
{"bond": "C3-H17", "length_angstrom": 1.091}
{"bond": "C3-H18", "length_angstrom": 1.091}
{"bond": "C4-H19", "length_angstrom": 1.091}
{"bond": "C4-H20", "length_angstrom": 1.091}
{"bond": "C4-H21", "length_angstrom": 1.085}
{"bond": "C6-H22", "length_angstrom": 1.090}
{"bond": "C6-H23", "length_angstrom": 1.092}
{"bond": "C7-H24", "length_angstrom": 1.092}
{"bond": "C7-H25", "length_angstrom": 1.086}
{"bond": "O10-H26", "length_angstrom": 0.965}
{"bond": "O12-H27", "length_angstrom": 0.959}

{"angle": "C1-C2-C3", "value_degrees": 107.6}
{"angle": "C1-C2-C4", "value_degrees": 107.6}
{"angle": "C1-C2-C5", "value_degrees": 111.4}
{"angle": "C3-C2-C4", "value_degrees": 110.7}
{"angle": "C3-C2-C5", "value_degrees": 109.9}
{"angle": "C4-C2-C5", "value_degrees": 109.6}
{"angle": "C2-C5-C6", "value_degrees": 119.8}
{"angle": "C2-C5-N11", "value_degrees": 126.7}
{"angle": "C6-C5-N11", "value_degrees": 113.5}
{"angle": "C5-C6-C7", "value_degrees": 114.2}
{"angle": "C6-C7-C8", "value_degrees": 111.6}
{"angle": "C7-C8-O9", "value_degrees": 125.5}
{"angle": "C7-C8-O10", "value_degrees": 112.0}
{"angle": "O9-C8-O10", "value_degrees": 122.5}